# Computed electron affinities of radicals (gas phase, 298.15 K, ±0.5 kcal/mol)

radical: anion, electron affinity (kcal/mol)
C=CC[N]C(=O)OCCC: C=CC[N-]C(=O)OCCC, 63.6
COCC#C[CH]C(=O)OC: COCC#C[CH-]C(=O)OC, 48.6
[CH2]C(=O)C1(P(C)C)CCCC([N+](=O)[O-])C1: [CH2-]C(=O)C1(P(C)C)CCCC([N+](=O)[O-])C1, 57.9